**Isomers of C11H15N4O5PS2, computed (gas phase, 298.15 K, ±1.4 kJ/mol)**

{"isomer": "C[P@@](CS(=O)(=O)c1ccc2c[nH]nc2c1)[C@@H](/C=N\\O)S(N)(=O)=O", "enthalpy_above_the_lowest_of_these_kj_per_mol": 11}
{"isomer": "C[P@@](CS(=O)(=O)c1ccc2c[nH]nc2c1)[C@H](/C=N/O)S(N)(=O)=O", "enthalpy_above_the_lowest_of_these_kj_per_mol": 9}
{"isomer": "C[P@@](CS(=O)(=O)c1ccc2c[nH]nc2c1)[C@@H](/C=N/O)S(N)(=O)=O", "enthalpy_above_the_lowest_of_these_kj_per_mol": 2}
{"isomer": "C[P@@](CS(=O)(=O)c1ccc2c[nH]nc2c1)[C@H](/C=N\\O)S(N)(=O)=O", "enthalpy_above_the_lowest_of_these_kj_per_mol": 0}